Bond lengths and angles, computed (gas phase, atoms numbered as in the SMILES, hydrogens last)

C=C[C@@H](C)C[N+](=O)[O-]:

bond: length (Å)
- C1=C2: 1.331
- C2-C3: 1.499
- C3-C4: 1.527
- C3-C5: 1.525
- C5-N6: 1.492
- N6=O7: 1.222
- N6-O8: 1.220

angle: value (degrees)
- C1-C2-C3: 123.9
- C2-C3-C4: 111.5
- C2-C3-C5: 110.5
- C4-C3-C5: 108.6
- C3-C5-N6: 110.3
- C5-N6-O7: 116.8
- C5-N6-O8: 117.9
- O7-N6-O8: 125.4

C/C(=C/CF)CC#N:

bond: length (Å)
- C1-C2: 1.496
- C2=C3: 1.336
- C3-C4: 1.495
- C4-F5: 1.397
- C2-C6: 1.511
- C6-C7: 1.466
- C7#N8: 1.156

angle: value (degrees)
- C1-C2-C3: 122.6
- C1-C2-C6: 115.6
- C3-C2-C6: 121.8
- C2-C3-C4: 124.4
- C3-C4-F5: 110.6
- C2-C6-C7: 111.6
- C6-C7-N8: 178.7

C/C(=C\CF)CC#N:

bond: length (Å)
- C1-C2: 1.498
- C2=C3: 1.336
- C3-C4: 1.488
- C4-F5: 1.392
- C2-C6: 1.512
- C6-C7: 1.466
- C7#N8: 1.156

angle: value (degrees)
- C1-C2-C3: 126.3
- C1-C2-C6: 114.8
- C3-C2-C6: 118.9
- C2-C3-C4: 126.6
- C3-C4-F5: 109.1
- C2-C6-C7: 112.0
- C6-C7-N8: 178.7

CC(C)(CC=O)S(C)(=O)=O:

bond: length (Å)
- C1-C2: 1.526
- C2-C3: 1.526
- C2-C4: 1.532
- C4-C5: 1.504
- C5=O6: 1.207
- C2-S7: 1.814
- S7-C8: 1.768
- S7=O9: 1.437
- S7=O10: 1.437

angle: value (degrees)
- C1-C2-C3: 112.2
- C1-C2-C4: 111.6
- C1-C2-S7: 109.1
- C3-C2-C4: 111.7
- C3-C2-S7: 109.1
- C4-C2-S7: 102.8
- C2-C4-C5: 116.6
- C4-C5-O6: 126.5
- C2-S7-C8: 106.3
- C2-S7-O9: 107.8
- C2-S7-O10: 107.8
- C8-S7-O9: 107.4
- C8-S7-O10: 107.4
- O9-S7-O10: 119.4

OB(O)BCc1ccncc1:

bond: length (Å)
- O1-B2: 1.365
- B2-O3: 1.369
- B2-B4: 1.718
- B4-C5: 1.565
- C5-C6: 1.512
- C6:C7: 1.396
- C7:C8: 1.388
- C8:N9: 1.336
- N9:C10: 1.335
- C10:C11: 1.390
- C11:C6: 1.396

angle: value (degrees)
- O1-B2-O3: 116.7
- O1-B2-B4: 119.1
- O3-B2-B4: 124.2
- B2-B4-C5: 121.0
- B4-C5-C6: 93.8
- C5-C6-C7: 121.5
- C5-C6-C11: 121.4
- C7-C6-C11: 117.0
- C6-C7-C8: 119.3
- C7-C8-N9: 123.9
- C8-N9-C10: 116.6
- N9-C10-C11: 124.0
- C10-C11-C6: 119.2

C=C(C)C(=O)/C=C/[C@@H](O)Br:

bond: length (Å)
- C1=C2: 1.339
- C2-C3: 1.497
- C2-C4: 1.490
- C4=O5: 1.219
- C4-C6: 1.489
- C6=C7: 1.334
- C7-C8: 1.481
- C8-O9: 1.377
- C8-Br10: 1.997

angle: value (degrees)
- C1-C2-C3: 122.8
- C1-C2-C4: 121.8
- C3-C2-C4: 115.4
- C2-C4-O5: 119.5
- C2-C4-C6: 119.6
- O5-C4-C6: 120.8
- C4-C6-C7: 119.7
- C6-C7-C8: 123.3
- C7-C8-O9: 111.4
- C7-C8-Br10: 107.4
- O9-C8-Br10: 110.7